# Tautomeric equilibria, computed (isolated molecules, 298.15 K, ±1 to 3 kJ/mol)

tautomer A	tautomer B	ΔH (A to B) (kJ/mol)	ΔG (A to B) (kJ/mol)
CC(O)C=N	C=C(O)CN	12	13
CC(=O)CN	C=C(O)CN	44	51
CC(O)=CN	C=C(O)CN	18	19
N#CC(=O)C(O)OCBr	N#CC(O)C(=O)OCBr	-59	-60
N#CC(O)=C(O)OCBr	N#CC(O)C(=O)OCBr	-73	-73
CSc1cccc(N=C(O)CC(C)C)c1	CSc1cccc(NC(=O)CC(C)C)c1	-49	-49
CSc1cccc(NC(O)=CC(C)C)c1	CSc1cccc(NC(=O)CC(C)C)c1	-102	-102
COC(=O)C1C=CC2=CC(Br)SC2=C1	COC(=O)c1ccc2c(c1)SC(Br)C2	-115	-112
COC(O)=c1ccc2c(c1)SC(Br)C=2	COC(=O)c1ccc2c(c1)SC(Br)C2	-168	-164
CC(C)COC(=O)C=CC(=N)O	CC(C)COC(=O)C=CC(N)=O	-45	-49
CC(C)c1cccc(C(=O)C=C(N)O)c1	CC(C)c1cccc(C(=O)CC(N)=O)c1	-17	-20
CC(C)c1cccc(C(O)=CC(=N)O)c1	CC(C)c1cccc(C(=O)CC(N)=O)c1	-57	-61
CC(C)c1cccc(C(O)=CC(N)=O)c1	CC(C)c1cccc(C(=O)CC(N)=O)c1	2	0
CC(C)c1cccc(C(=O)CC(=N)O)c1	CC(C)c1cccc(C(=O)CC(N)=O)c1	-55	-56